## Enthalpies of isomers, computed (isolated molecules, 298.15 K, from a machine-learned potential, ±0.2 kcal/mol)

### C5H9NO4

{"isomer": "COC/C=C/[C@H](O)[N+](=O)[O-]", "enthalpy_above_the_lowest_of_these_kcal_per_mol": 0.0}
{"isomer": "COC/C=C\\[C@H](O)[N+](=O)[O-]", "enthalpy_above_the_lowest_of_these_kcal_per_mol": 0.1}

### C6H8F3NO2S

{"isomer": "CN[C@]1(C(=O)CC(F)(F)F)S[C@@H]1O", "enthalpy_above_the_lowest_of_these_kcal_per_mol": 0.0}
{"isomer": "CN[C@]1(C(=O)CC(F)(F)F)S[C@H]1O", "enthalpy_above_the_lowest_of_these_kcal_per_mol": 1.6}

### C9H8N2O

{"isomer": "C/[N+]([O-])=C/c1ccc(C#N)cc1", "enthalpy_above_the_lowest_of_these_kcal_per_mol": 0.0}
{"isomer": "C/[N+]([O-])=C\\c1ccc(C#N)cc1", "enthalpy_above_the_lowest_of_these_kcal_per_mol": 6.6}

### C6H12O3SSi

{"isomer": "C=C[C@H](O/C=C/[SiH3])S(C)(=O)=O", "enthalpy_above_the_lowest_of_these_kcal_per_mol": 0.0}
{"isomer": "C=C[C@H](O/C=C\\[SiH3])S(C)(=O)=O", "enthalpy_above_the_lowest_of_these_kcal_per_mol": 0.0}